Conformers, calculated (isolated molecules, atoms numbered as in the SMILES, hydrogens last, ±0.1 kcal/mol):

**C=C[C@H]([SiH3])O/C=C/CCO**

conformer,shape,ΔE (kcal/mol)
1,C1-C2-C3-Si4 -97°; C2-C3-O5-C6 -72°; C3-O5-C6-C7 -4°; C6-C7-C8-C9 -112°; C7-C8-C9-O10 62°,0.00
2,C1-C2-C3-Si4 106°; C2-C3-O5-C6 -80°; C3-O5-C6-C7 5°; C6-C7-C8-C9 -115°; C7-C8-C9-O10 -177°,1.42
3,C1-C2-C3-Si4 -96°; C2-C3-O5-C6 -73°; C3-O5-C6-C7 -2°; C6-C7-C8-C9 -123°; C7-C8-C9-O10 -63°,1.63
4,C1-C2-C3-Si4 -93°; C2-C3-O5-C6 -73°; C3-O5-C6-C7 -1°; C6-C7-C8-C9 -116°; C7-C8-C9-O10 -180°,1.76
5,C1-C2-C3-Si4 106°; C2-C3-O5-C6 -80°; C3-O5-C6-C7 6°; C6-C7-C8-C9 1°; C7-C8-C9-O10 180°,2.80

**C=C[C@H]([SiH3])O/C=C\CCO**

conformer,shape,ΔE (kcal/mol)
1,C1-C2-C3-Si4 -108°; C2-C3-O5-C6 -69°; C3-O5-C6-C7 -169°; C6-C7-C8-C9 4°; C7-C8-C9-O10 -69°,0.00
2,C1-C2-C3-Si4 112°; C2-C3-O5-C6 -158°; C3-O5-C6-C7 -164°; C6-C7-C8-C9 -88°; C7-C8-C9-O10 69°,0.08
3,C1-C2-C3-Si4 108°; C2-C3-O5-C6 -75°; C3-O5-C6-C7 179°; C6-C7-C8-C9 -105°; C7-C8-C9-O10 -179°,0.46
4,C1-C2-C3-Si4 -101°; C2-C3-O5-C6 -158°; C3-O5-C6-C7 -153°; C6-C7-C8-C9 109°; C7-C8-C9-O10 -61°,0.77
5,C1-C2-C3-Si4 -104°; C2-C3-O5-C6 -163°; C3-O5-C6-C7 -157°; C6-C7-C8-C9 8°; C7-C8-C9-O10 -73°,1.20

**CCCC(=O)c1cccc([N+](=O)[O-])c1**

conformer,shape,ΔE (kcal/mol)
1,C1-C2-C3-C4 180°; C2-C3-C4-O5 0°; C3-C4-C6-C7 -180°; C9-C10-N11-O12 1°,0.00
2,C1-C2-C3-C4 -71°; C2-C3-C4-O5 -9°; C3-C4-C6-C7 -174°; C9-C10-N11-O12 180°,0.13
3,C1-C2-C3-C4 -178°; C2-C3-C4-O5 100°; C3-C4-C6-C7 176°; C9-C10-N11-O12 1°,0.65
4,C1-C2-C3-C4 180°; C2-C3-C4-O5 0°; C3-C4-C6-C7 0°; C9-C10-N11-O12 0°,0.71
5,C1-C2-C3-C4 71°; C2-C3-C4-O5 8°; C3-C4-C6-C7 -5°; C9-C10-N11-O12 0°,0.82